Calculated enthalpies of isomers (gas phase, 298.15 K)

**C9H6FNO2 (±2 kJ/mol)**

| isomer | relative enthalpy (kJ/mol) |
| --- | --- |
| O=C(O)c1cc2cccc(F)c2[nH]1 | 4.3 |
| O=C(O)c1cccc2cc(F)[nH]c12 | 0.0 |
| N#Cc1cccc(C(=O)OCF)c1 | 78.5 |
| N#CCOC(=O)c1cccc(F)c1 | 108.0 |

**C4H2F3NO2 (±1.9 kJ/mol)**

| isomer | relative enthalpy (kJ/mol) |
| --- | --- |
| FC(F)(F)Oc1ncco1 | 0.0 |
| Oc1cc(C(F)(F)F)on1 | 88.7 |
| FC(F)(F)Oc1ccon1 | 102.7 |
| FC(F)(F)Oc1cnco1 | 14.0 |

**C7H15N3O3S2 (±1 kJ/mol)**

| isomer | relative enthalpy (kJ/mol) |
| --- | --- |
| NC1(N)CC[C@@]2(O)SC[C@H](S(N)(=O)=O)[C@@H]12 | 0.0 |
| NC1(N)CC[C@@]2(O)SC[C@@H](S(N)(=O)=O)[C@@H]12 | 8.9 |
| NC1(N)CC[C@@]2(O)SC[C@@H](S(N)(=O)=O)[C@H]12 | 17.5 |
| NC1(N)CC[C@@]2(O)SC[C@H](S(N)(=O)=O)[C@H]12 | 27.0 |